Bonds broken and formed (calculated, isolated molecules, 298.15 K, bond dissociation enthalpies in kcal/mol, ±0.5 kcal/mol)

O=C(C=CCS)CCO + hydrogen fluoride, F → O=C(C=CCF)CCO + hydrogen sulfide, S: ΔH 8.5 kcal/mol
  broken: C-S in O=C(C=CCS)CCO 57.3, F-H in hydrogen fluoride, F 136.3
  formed: C-F in O=C(C=CCF)CCO 94.2, S-H in hydrogen sulfide, S 90.9